## Conformers of COC(=O)[C@H]1[C@@H](C(F)F)CN[C@@]1(N)F (computed, gas phase, atoms numbered as in the SMILES, hydrogens last, machine-learned potential, ±0.004 eV)

{"conformer": "1", "shape": "C1-O2-C3-O4 6°; O2-C3-C5-C6 68°; C5-C6-C7-F8 178°; N11-C12-N13-H24 52°", "energy_above_the_lowest_ev": 0.000}
{"conformer": "2", "shape": "C1-O2-C3-O4 6°; O2-C3-C5-C6 63°; C5-C6-C7-F8 -178°; N11-C12-N13-H24 59°", "energy_above_the_lowest_ev": 0.006}
{"conformer": "3", "shape": "C1-O2-C3-O4 1°; O2-C3-C5-C6 -22°; C5-C6-C7-F8 -62°; N11-C12-N13-H24 -54°", "energy_above_the_lowest_ev": 0.018}
{"conformer": "4", "shape": "C1-O2-C3-O4 6°; O2-C3-C5-C6 67°; C5-C6-C7-F8 -65°; N11-C12-N13-H24 -57°", "energy_above_the_lowest_ev": 0.026}
{"conformer": "5", "shape": "C1-O2-C3-O4 -3°; O2-C3-C5-C6 -131°; C5-C6-C7-F8 -172°; N11-C12-N13-H24 60°", "energy_above_the_lowest_ev": 0.088}